## Calculated heats of reaction (isolated molecules, 298.15 K, ±2 kJ/mol)

| reaction | type | heat of reaction (kJ/mol) | Gibbs energy of reaction (kJ/mol) |
| --- | --- | --- | --- |
| Oc1cc(Br)no1 + O[N+](=O)[O-] (nitric acid) -> O=[N+]([O-])c1c(Br)noc1O + O (water) | nitration of the aromatic ring with nitric acid | -113 | -105 |
| C=C(C)C(C)=CO + O (water) -> C=C(C)C(C)(O)CO | addition of water to the C=C bond | -25 | 24 |
| C#CCC1CCC1 (propargylcyclobutane) + C (methane) -> C#C (acetylene) + CCC1CCC1 (ethylcyclobutane) | exchange of groups with methane | 31 | 31 |
| CC(C)NC(=O)NS + O (water) -> CC(C)N + O=C(O)NS | hydrolysis of the C(=O)-N bond | 35 | 30 |
| CC1=CC1CN + O (water) -> CC1(O)CC1CN | addition of water to the C=C bond | -148 | -93 |
| OCC1COOC1 + ClCl (chlorine) -> OC(Cl)C1COOC1 + Cl (hydrogen chloride) | chlorination of a saturated carbon | -143 | -140 |